# Isomers of C5H9O4P (calculated, gas phase, 298.15 K, from a machine-learned potential, ±0.8 kJ/mol)

| isomer | ΔH relative to the lowest isomer listed (kJ/mol) |
| --- | --- |
| C=CC/C=C\OP(=O)(O)O | 0.0 |
| C=CC/C=C/OP(=O)(O)O | 4.0 |